Computed bonds broken and formed (gas phase, 298.15 K, bond dissociation enthalpies in kJ/mol, ±1.9 kJ/mol):

Nc1ccc([N+](=O)[O-])s1 + hydrogen chloride, Cl → O=[N+]([O-])c1ccc(Cl)s1 + ammonia, N; broken C-N in Nc1ccc([N+](=O)[O-])s1 448.0, Cl-H in hydrogen chloride, Cl 431.1; formed C-Cl in O=[N+]([O-])c1ccc(Cl)s1 406.7, N-H in ammonia, N 448.6; ΔH 879.1 - 855.3 = 23.8 kJ/mol

CSC(C)C=O + chloromethane, CCl → methane, C + CC(C=O)SCCl; broken H-C in CSC(C)C=O 396.3, C-Cl in chloromethane, CCl 349.7; formed H-C in methane, C 438.0, C-Cl in CC(C=O)SCCl 319.5; ΔH 746.0 - 757.5 = -11.5 kJ/mol

BrC1C=N1 + hydrogen chloride, Cl → ClC1C=N1 + hydrogen bromide, Br; broken C-Br in BrC1C=N1 307.8, Cl-H in hydrogen chloride, Cl 431.1; formed C-Cl in ClC1C=N1 369.9, Br-H in hydrogen bromide, Br 364.7; ΔH 738.9 - 734.6 = 4.3 kJ/mol